**Calculated conformers of CC[C@@H]1CC[C@H](C(=O)O)C1=O (gas phase, atoms numbered as in the SMILES, hydrogens last, ±0.4 kJ/mol)**

conformer,shape,ΔE (kJ/mol)
1,C1-C2-C3-C4 -65°; C5-C6-C7-O8 17°; C6-C7-O9-H23 12°; hydrogen bond O9-H···O11 1.90 Å,0.0
2,C1-C2-C3-C4 56°; C5-C6-C7-O8 16°; C6-C7-O9-H23 11°; hydrogen bond O9-H···O11 1.92 Å,1.7
3,C1-C2-C3-C4 -176°; C5-C6-C7-O8 19°; C6-C7-O9-H23 11°; hydrogen bond O9-H···O11 1.85 Å,2.1
4,C1-C2-C3-C4 55°; C5-C6-C7-O8 25°; C6-C7-O9-H23 12°; hydrogen bond O9-H···O11 1.81 Å,3.5